**Enthalpies of homolysis of CNC1(NC(=O)c2cncnc2)CCCCC1 (computed, isolated molecules, 298.15 K, ±0.03 eV)**

bond  radicals formed                                       enthalpy of homolysis (eV)
C-N   methyl radical, [CH3] + [NH]C1(NC(=O)c2cncnc2)CCCCC1  3.610
C-N   C[NH] + O=C(N[C]1CCCCC1)c1cncnc1                      3.577
C-N   CN[C]1CCCCC1 + [NH]C(=O)c1cncnc1                      4.025
C-N   CNC1([NH])CCCCC1 + O=[C]c1cncnc1                      4.282
C-C   CNC1(N[C]=O)CCCCC1 + [c]1cncnc1                       4.351
C-H   [CH2]NC1(NC(=O)c2cncnc2)CCCCC1 + hydrogen atom, [H]   4.052
N-H   C[N]C1(NC(=O)c2cncnc2)CCCCC1 + hydrogen atom, [H]     4.322
N-H   CNC1([N]C(=O)c2cncnc2)CCCCC1 + hydrogen atom, [H]     4.593
C-H   CNC1(NC(=O)c2[c]ncnc2)CCCCC1 + hydrogen atom, [H]     4.506
C-H   CNC1(NC(=O)c2cn[c]nc2)CCCCC1 + hydrogen atom, [H]     4.734
C-H   CNC1(NC(=O)c2cncnc2)[CH]CCCC1 + hydrogen atom, [H]    4.371
C-H   CNC1(NC(=O)c2cncnc2)C[CH]CCC1 + hydrogen atom, [H]    4.315
C-H   CNC1(NC(=O)c2cncnc2)CC[CH]CC1 + hydrogen atom, [H]    4.294